Proton affinities (calculated, isolated molecules, 298.15 K, ±0.5 kcal/mol):

SCCCC1CC1:

ion formed	atom	proton affinity (kcal/mol)
[SH2+]CCCC1CC1	S	195.8

C=CC=C(CC=C)C(=O)c1ccc(N)cc1:

ion formed	atom	proton affinity (kcal/mol)
C=CC=C(CC=C)C(=[OH+])c1ccc(N)cc1	O	224.2
C=CC=C(CC=C)C(=O)c1ccc([NH3+])cc1	N	207.4

CC(O)CC(=O)O:

ion formed	atom	proton affinity (kcal/mol)
CC(O)CC(O)=[OH+]	O	203.2

Cc1cccc2ccc(C#N)cc12:

ion formed	atom	proton affinity (kcal/mol)
Cc1cccc2ccc(C#[NH+])cc12	N	198.7

O=CCC(O)CCl:

ion formed	atom	proton affinity (kcal/mol)
OC(CCl)CC=[OH+]	O	197.1
O=CCC([OH2+])CCl	O	196.3

C=CCC(C)NC(C)=O:

ion formed	atom	proton affinity (kcal/mol)
C=CCC(C)NC(C)=[OH+]	O	218.7